# Enthalpies of isomers (calculated, isolated molecules, 298.15 K)

## C9H7F5N4O3 (±0.3 kcal/mol)

isomer: enthalpy above the lowest of these (kcal/mol)
CC(=O)Nc1nc(OC(F)(F)F)c(C(F)F)nc1/C=N/O: 0.0
CC(=O)Nc1nc(OC(F)(F)F)c(C(F)F)nc1/C=N\O: 5.5

## C6H9NO (±0.18 kcal/mol)

COCC/C=C\C#N: 0.0
COCC/C=C/C#N: 0.7

## C12H9NO (±0.6 kcal/mol)

C=C(/C=C/C=O)c1ccc(C#N)cc1: 0.0
CC(=O)C=C=Cc1ccc(C#N)cc1: 5.7
C#CCC(=O)Cc1ccc(C#N)cc1: 14.6
C#Cc1ccc(Oc2ccccc2)[nH]1: 21.7
C#C/C=C\[C@@H](O)c1ccc(C#N)cc1: 27.1

## C11H19N (±0.2 kcal/mol)

CC(C)(C)[C@@H]1CCC[C@@H](C#N)C1: 0.0
CC(C)(C)[C@@H]1CCC[C@H](C#N)C1: 0.1

## C6H15NO2S (±0.5 kcal/mol)

CCS(=O)(=O)NCC(C)C: 0.0
CCNS(=O)(=O)CC(C)C: 1.4
CNS(=O)(=O)CC(C)(C)C: 1.9
CC(C)[C@@H](N)CS(C)(=O)=O: 2.8
CC(C)(CCN)S(C)(=O)=O: 3.3
CCC[C@@H](N)CS(C)(=O)=O: 4.2
C[C@@H](CCN)CS(C)(=O)=O: 5.9
CS(=O)(=O)CCCCCN: 7.5
CC(C)[C@@](N)(O)C[S@@](C)=O: 8.0
C[C@@H](CN(C)C)S(C)(=O)=O: 15.1
C[C@@H](CS(C)(=O)=O)N(C)C: 16.0
CN(C)CCCS(C)(=O)=O: 16.6

## C3HBr2NO (±0.3 kcal/mol)

Brc1coc(Br)n1: 0.0
Brc1cc(Br)on1: 22.2

## C7H12O2S (±0.2 kcal/mol)

C=CO[C@@H](/C=C/SC)OC: 0.0
C=CO[C@@H](/C=C\SC)OC: 0.1

## C9H13NO4 (±0.2 kcal/mol)

O=C(OC1CCCC1)[C@@]1(/C=N/O)CO1: 0.0
O=C(OC1CCCC1)[C@@]1(/C=N\O)CO1: 0.0